Vibrations (computed, gas phase, harmonic)

COC(=O)[C@H]1CCCCN1C(=O)O, C8H13NO4:

Harmonic vibrations (cm^-1): 35, 54, 96, 100, 144, 155, 175, 221, 262, 288, 344, 375, 390, 402, 482, 530, 546, 589, 631, 655, 766, 790, 802, 839, 870, 885, 945, 957, 1002, 1039, 1069, 1091, 1110, 1149, 1183, 1186, 1186, 1218, 1232, 1250, 1293, 1316, 1327, 1338, 1369, 1386, 1396, 1398, 1426, 1478, 1486, 1487, 1494, 1497, 1503, 1508, 1519, 1782, 1800, 3022, 3034, 3042, 3053, 3066, 3088, 3095, 3109, 3119, 3149, 3158, 3182, 3813
Zero-point energy: 572.8 kJ/mol
Entropy at 298.15 K (vibrations below 60 cm^-1 counted as 60): 464.8 J/(mol K)
Rotational constants (GHz): 1.040, 0.707, 0.511

COC(=O)[C@H]1CCCCN[C@]2(Cc3ncccc3OC)SCN[C@H]12, C17H25N3O3S:

Harmonic vibrations (cm^-1): 28, 30, 40, 45, 69, 81, 102, 111, 130, 150, 159, 162, 164, 183, 211, 225, 243, 253, 270, 286, 293, 311, 323, 342, 344, 387, 399, 426, 468, 472, 494, 507, 535, 544, 565, 590, 608, 628, 651, 716, 722, 742, 756, 761, 799, 804, 810, 846, 862, 865, 890, 909, 922, 928, 964, 974, 981, 996, 1000, 1007, 1030, 1049, 1068, 1084, 1090, 1099, 1102, 1129, 1148, 1152, 1172, 1182, 1185, 1186, 1200, 1207, 1210, 1212, 1224, 1228, 1238, 1244, 1260, 1268, 1291, 1301, 1316, 1320, 1329, 1342, 1366, 1373, 1380, 1392, 1399, 1402, 1411, 1448, 1469, 1478, 1481, 1485, 1493, 1495, 1496, 1500, 1500, 1507, 1508, 1511, 1517, 1524, 1597, 1624, 1636, 1777, 2977, 3017, 3020, 3022, 3028, 3037, 3046, 3051, 3063, 3064, 3073, 3079, 3089, 3091, 3093, 3096, 3146, 3157, 3158, 3179, 3182, 3203, 3220, 3502, 3546
Zero-point energy: 1093.7 kJ/mol
Entropy at 298.15 K (vibrations below 60 cm^-1 counted as 60): 660.1 J/(mol K)
Rotational constants (GHz): 0.433, 0.146, 0.120